Calculated isomers of C11H12N2O3 (gas phase, 298.15 K, machine-learned potential, ±0.011 eV)

isomer: ΔH relative to the lowest isomer listed (eV)
- COc1ccc([C@H]2NC(=O)[C@@H]2C(N)=O)cc1: 0.000
- COc1ccc([C@H]2NC(=O)[C@H]2C(N)=O)cc1: 0.065